**Conformers, calculated (isolated molecules, atoms numbered as in the SMILES, hydrogens last, machine-learned potential, ±0.1 kcal/mol)**

O=S(=O)(c1onc2c1SCCCC2)[C@H]1CC[C@@H](/C=N/O)CS1

| conformer | shape | energy above the lowest (kcal/mol) |
| --- | --- | --- |
| 1 | O1-S2-C4-O5 178°; O1-S2-C14-C15 -73°; C16-C17-C18-N19 -122°; C18-N19-O20-H38 -180°; S2 on C14 axial; C18 on C17 equatorial | 0.00 |
| 2 | O1-S2-C4-O5 -7°; O1-S2-C14-C15 -70°; C16-C17-C18-N19 3°; C18-N19-O20-H38 -179°; S2 on C14 axial; C18 on C17 equatorial | 0.48 |
| 3 | O1-S2-C4-O5 -6°; O1-S2-C14-C15 -69°; C16-C17-C18-N19 -121°; C18-N19-O20-H38 -180°; S2 on C14 axial; C18 on C17 equatorial | 0.89 |
| 4 | O1-S2-C4-O5 -38°; O1-S2-C14-C15 167°; C16-C17-C18-N19 -121°; C18-N19-O20-H38 180°; S2 on C14 axial; C18 on C17 equatorial | 1.33 |
| 5 | O1-S2-C4-O5 -45°; O1-S2-C14-C15 161°; C16-C17-C18-N19 -117°; C18-N19-O20-H38 -180°; S2 on C14 axial; C18 on C17 equatorial | 1.33 |

O=S(=O)(c1onc2c1SCCCC2)[C@H]1CC[C@@H](/C=N\O)CS1

| conformer | shape | energy above the lowest (kcal/mol) |
| --- | --- | --- |
| 1 | O1-S2-C4-O5 -176°; O1-S2-C14-C15 -68°; C16-C17-C18-N19 -84°; C18-N19-O20-H38 -177°; S2 on C14 axial; C18 on C17 equatorial | 0.00 |
| 2 | O1-S2-C4-O5 -131°; O1-S2-C14-C15 64°; C16-C17-C18-N19 65°; C18-N19-O20-H38 -180°; S2 on C14 axial; C18 on C17 equatorial | 0.36 |
| 3 | O1-S2-C4-O5 24°; O1-S2-C14-C15 60°; C16-C17-C18-N19 64°; C18-N19-O20-H38 -179°; S2 on C14 axial; C18 on C17 equatorial | 0.63 |
| 4 | O1-S2-C4-O5 142°; O1-S2-C14-C15 168°; C16-C17-C18-N19 -159°; C18-N19-O20-H38 178° | 3.84 |
| 5 | O1-S2-C4-O5 -53°; O1-S2-C14-C15 166°; C16-C17-C18-N19 -158°; C18-N19-O20-H38 178° | 4.25 |

COC(=O)C[C@H](C#N)OC

| conformer | shape | energy above the lowest (kcal/mol) |
| --- | --- | --- |
| 1 | C1-O2-C3-O4 0°; O2-C3-C5-C6 -147°; C3-C5-C6-C7 -170°; C5-C6-O9-C10 -168° | 0.00 |
| 2 | C1-O2-C3-O4 0°; O2-C3-C5-C6 163°; C3-C5-C6-C7 -69°; C5-C6-O9-C10 -174° | 0.76 |
| 3 | C1-O2-C3-O4 2°; O2-C3-C5-C6 46°; C3-C5-C6-C7 -179°; C5-C6-O9-C10 -172° | 1.07 |
| 4 | C1-O2-C3-O4 -2°; O2-C3-C5-C6 -33°; C3-C5-C6-C7 -59°; C5-C6-O9-C10 -173° | 1.65 |
| 5 | C1-O2-C3-O4 0°; O2-C3-C5-C6 -117°; C3-C5-C6-C7 -177°; C5-C6-O9-C10 64° | 2.12 |

CC[Si@](C)(C[Si](C)(C)C)C(F)(F)n1ncnc1C

| conformer | shape | energy above the lowest (kcal/mol) |
| --- | --- | --- |
| 1 | C1-C2-Si3-C4 68°; C2-Si3-C5-Si6 -69°; Si3-C5-Si6-C7 49°; C2-Si3-C10-F11 51°; Si3-C10-N13-N14 9° | 0.00 |
| 2 | C1-C2-Si3-C4 -68°; C2-Si3-C5-Si6 49°; Si3-C5-Si6-C7 -72°; C2-Si3-C10-F11 -179°; Si3-C10-N13-N14 -5° | 0.62 |
| 3 | C1-C2-Si3-C4 142°; C2-Si3-C5-Si6 -165°; Si3-C5-Si6-C7 73°; C2-Si3-C10-F11 -52°; Si3-C10-N13-N14 -9° | 0.71 |
| 4 | C1-C2-Si3-C4 -42°; C2-Si3-C5-Si6 83°; Si3-C5-Si6-C7 -169°; C2-Si3-C10-F11 53°; Si3-C10-N13-N14 9° | 0.88 |
| 5 | C1-C2-Si3-C4 -39°; C2-Si3-C5-Si6 -171°; Si3-C5-Si6-C7 -172°; C2-Si3-C10-F11 -48°; Si3-C10-N13-N14 16° | 1.99 |

CN([C@H](CN)CNc1ccccc1)[C@H]1SC[C@H]1NO

| conformer | shape | energy above the lowest (kcal/mol) |
| --- | --- | --- |
| 1 | C1-N2-C3-C4 49°; N2-C3-C4-N5 57°; C3-C4-N5-H26 -58°; N2-C3-C6-N7 -60°; C3-C6-N7-C8 169° | 0.00 |
| 2 | C1-N2-C3-C4 73°; N2-C3-C4-N5 52°; C3-C4-N5-H26 -66°; N2-C3-C6-N7 -62°; C3-C6-N7-C8 -176°; hydrogen bond O19-H···N2 1.99 Å | 2.21 |
| 3 | C1-N2-C3-C4 38°; N2-C3-C4-N5 62°; C3-C4-N5-H26 -175°; N2-C3-C6-N7 -176°; C3-C6-N7-C8 59° | 2.64 |
| 4 | C1-N2-C3-C4 46°; N2-C3-C4-N5 -82°; C3-C4-N5-H26 166°; N2-C3-C6-N7 -73°; C3-C6-N7-C8 -68°; hydrogen bond O19-H···N2 1.92 Å | 3.04 |
| 5 | C1-N2-C3-C4 77°; N2-C3-C4-N5 168°; C3-C4-N5-H26 -158°; N2-C3-C6-N7 -63°; C3-C6-N7-C8 -175° | 4.02 |

CN([C@H](CN)CNc1ccccc1)[C@H]1SC[C@@H]1NO

| conformer | shape | energy above the lowest (kcal/mol) |
| --- | --- | --- |
| 1 | C1-N2-C3-C4 57°; N2-C3-C4-N5 171°; C3-C4-N5-H26 80°; N2-C3-C6-N7 -50°; C3-C6-N7-C8 170°; hydrogen bond N7-H···N2 2.26 Å | 0.00 |
| 2 | C1-N2-C3-C4 62°; N2-C3-C4-N5 174°; C3-C4-N5-H26 -72°; N2-C3-C6-N7 -137°; C3-C6-N7-C8 63° | 0.69 |
| 3 | C1-N2-C3-C4 62°; N2-C3-C4-N5 158°; C3-C4-N5-H26 -71°; N2-C3-C6-N7 -166°; C3-C6-N7-C8 -179°; hydrogen bond N7-H···N5 2.12 Å | 1.52 |
| 4 | C1-N2-C3-C4 55°; N2-C3-C4-N5 159°; C3-C4-N5-H26 -48°; N2-C3-C6-N7 -52°; C3-C6-N7-C8 171°; hydrogen bond N7-H···N2 2.25 Å | 2.43 |
| 5 | C1-N2-C3-C4 -80°; N2-C3-C4-N5 167°; C3-C4-N5-H26 172°; N2-C3-C6-N7 -50°; C3-C6-N7-C8 174° | 3.70 |